Electron affinities of radicals (computed, gas phase, 298.15 K, ±0.5 kcal/mol):

{"radical": "COC(=O)CC(=O)C=CCC[NH]", "anion": "COC(=O)CC(=O)C=CCC[NH-]", "electron_affinity_kcal_per_mol": 35.0}
{"radical": "COC(=O)[CH]C(=O)C=CCN", "anion": "COC(=O)[CH-]C(=O)C=CCN", "electron_affinity_kcal_per_mol": 66.7}
{"radical": "COC(=O)[CH]C(=O)C=CCN(C)C", "anion": "COC(=O)[CH-]C(=O)C=CCN(C)C", "electron_affinity_kcal_per_mol": 67.1}
{"radical": "COC(=O)[CH]C(=O)C=CCCc1ccccc1", "anion": "COC(=O)[CH-]C(=O)C=CCCc1ccccc1", "electron_affinity_kcal_per_mol": 67.8}
{"radical": "COC(=O)[CH]C(=O)C=CCCN", "anion": "COC(=O)[CH-]C(=O)C=CCCN", "electron_affinity_kcal_per_mol": 68.4}